# Geometry and vibrations (calculated, gas phase, Å, at the energy minimum)

## COCOC(=O)CCO, C5H10O4

19
COCOC(=O)CCO C5H10O4
C -1.87 2.55 0.12
H 2.08 -2.66 -0.10
C -0.99 0.91 1.53
H 1.76 -2.89 -1.82
H -2.82 2.54 0.65
O 2.76 -1.19 -1.39
H 0.11 -1.02 -1.76
O -0.87 -0.12 0.54
C 0.41 -1.54 -0.85
C 0.39 -0.54 0.28
H -0.34 -2.30 -0.65
H -1.93 1.88 -0.75
H 2.83 -0.58 -0.65
H -0.23 0.77 2.29
H -2.00 0.78 1.92
H -1.64 3.55 -0.22
O -0.81 2.16 0.98
O 1.36 -0.16 0.88
C 1.79 -2.15 -1.02

Frequencies (harmonic, cm-1): 32, 67, 80, 112, 157, 199, 219, 309, 318, 438, 472, 528, 587, 609, 694, 847, 892, 967, 971, 995, 1080, 1108, 1128, 1180, 1187, 1218, 1225, 1251, 1274, 1349, 1396, 1404, 1437, 1446, 1458, 1480, 1502, 1513, 1514, 1520, 1791, 3020, 3030, 3058, 3060, 3094, 3106, 3112, 3160, 3170, 3799
Zero-point energy: 99.4 kcal/mol
Entropy at 298.15 K (vibrations below 60 cm^-1 counted as 60): 417.6 J/(mol K)
Rotational constants (GHz): 3.780, 0.751, 0.743

## COCOC(=O)CF, C4H7FO3

15
COCOC(=O)CF C4H7FO3
C -1.81 -1.14 -1.22
O 1.73 0.08 1.12
H 2.38 -0.41 -0.69
C 0.80 0.88 1.84
C -0.76 -0.10 -0.87
H -0.19 0.43 1.84
C 1.53 0.08 -0.24
H -1.92 -1.83 -0.39
H 1.36 1.08 -0.63
H -1.48 -1.69 -2.10
O -0.94 1.08 -0.83
H 0.74 1.88 1.41
F -3.00 -0.54 -1.49
H 1.17 0.94 2.86
O 0.40 -0.74 -0.61

Frequencies (harmonic, cm-1): 56, 67, 104, 128, 200, 214, 323, 387, 426, 556, 618, 699, 907, 959, 966, 1046, 1129, 1140, 1182, 1193, 1248, 1263, 1276, 1351, 1423, 1452, 1483, 1491, 1500, 1514, 1521, 1836, 3033, 3071, 3072, 3104, 3126, 3160, 3172
Zero-point energy: 73.5 kcal/mol
Entropy at 298.15 K (vibrations below 60 cm^-1 counted as 60): 390.6 J/(mol K)
Rotational constants (GHz): 4.713, 1.065, 0.991

## COCOC(=O)CN(C)C, C6H13NO3

23
COCOC(=O)CN(C)C C6H13NO3
H -2.06 -0.56 -0.46
H -2.41 -1.75 2.85
O 0.08 1.51 0.30
H 0.68 -0.15 1.96
C -0.03 -0.95 2.15
C 2.69 1.24 -1.54
C 0.54 1.67 -2.36
H 2.66 2.17 -0.97
C -2.25 -1.72 1.77
H -3.20 -1.49 1.29
H 0.50 2.53 -1.70
N -1.28 -0.68 1.47
C -0.33 0.63 -0.40
H -1.92 -2.71 1.44
C -1.09 -0.60 0.04
O 1.83 1.31 -2.67
H 0.03 1.85 -3.30
O -0.18 0.59 -1.75
H -0.57 -1.47 -0.38
H -0.21 -1.00 3.22
H 0.42 -1.91 1.83
H 2.41 0.42 -0.87
H 3.69 1.07 -1.92

Frequencies (harmonic, cm-1): 37, 42, 97, 105, 141, 162, 212, 256, 272, 295, 333, 374, 385, 415, 468, 573, 622, 718, 884, 911, 964, 987, 1007, 1071, 1091, 1125, 1129, 1164, 1184, 1185, 1217, 1242, 1257, 1318, 1322, 1349, 1414, 1442, 1447, 1461, 1481, 1482, 1496, 1499, 1502, 1513, 1515, 1519, 1520, 1816, 2931, 2934, 2941, 3028, 3071, 3080, 3080, 3094, 3098, 3129, 3151, 3155, 3168
Zero-point energy: 124.2 kcal/mol
Entropy at 298.15 K (vibrations below 60 cm^-1 counted as 60): 444.6 J/(mol K)
Rotational constants (GHz): 3.072, 0.628, 0.580

## COCOC(=O)COC(C)=O, C6H10O5

21
COCOC(=O)COC(C)=O C6H10O5
C 2.71 1.06 -0.72
C 0.02 1.37 1.73
C -1.33 -1.82 0.43
H 2.93 0.00 -0.59
H -0.45 2.27 1.36
O -0.42 -0.77 0.78
O -2.13 -1.48 -0.63
O -2.04 0.23 1.99
H -0.77 -2.15 -2.04
H 0.19 1.47 2.80
O 0.39 1.67 -0.84
C -0.94 0.22 1.51
H 3.46 1.63 -0.17
H -0.67 -2.66 0.19
H 2.75 1.32 -1.78
O 1.30 1.19 1.15
H -0.81 -0.38 -1.79
C -1.41 -1.29 -1.84
H -2.15 -1.20 -2.63
C 1.34 1.35 -0.19
H -1.98 -2.03 1.28

Frequencies (harmonic, cm-1): 32, 56, 70, 77, 95, 109, 139, 206, 236, 285, 300, 370, 437, 516, 522, 589, 616, 669, 734, 846, 869, 965, 990, 1008, 1058, 1073, 1111, 1138, 1190, 1212, 1244, 1267, 1306, 1320, 1346, 1391, 1414, 1445, 1467, 1481, 1481, 1488, 1502, 1512, 1526, 1806, 1815, 3016, 3055, 3067, 3095, 3104, 3143, 3159, 3160, 3164, 3184
Zero-point energy: 105.0 kcal/mol
Entropy at 298.15 K (vibrations below 60 cm^-1 counted as 60): 464.3 J/(mol K)
Rotational constants (GHz): 1.517, 0.844, 0.633

## COCOC(=O)Cc1ccc([N+](=O)[O-])cc1, C10H11NO5

27
COCOC(=O)Cc1ccc([N+](=O)[O-])cc1 C10H11NO5
C -0.98 0.69 2.18
C 2.23 -2.26 -1.26
H 2.62 -3.25 -1.06
H -1.84 1.01 -1.58
H 3.40 0.59 -0.26
H 1.66 0.26 -0.43
C -1.37 -1.56 -0.86
H -0.74 0.63 3.23
H -0.84 -1.41 1.81
C -1.61 0.92 -0.52
O -1.40 4.20 1.92
H 2.25 -2.01 -2.32
C -1.24 1.92 1.61
N -1.18 3.12 2.45
O 0.86 -2.29 -0.82
C -1.36 -0.34 0.03
O -0.91 2.97 3.63
H 2.72 0.19 -1.86
C -0.04 -1.63 -1.57
O 2.96 -1.37 -0.51
O 0.19 -1.11 -2.63
C 2.66 -0.01 -0.79
H -1.52 -2.46 -0.27
H -1.74 3.04 -0.14
C -1.55 2.06 0.26
C -1.04 -0.44 1.38
H -2.15 -1.48 -1.61

Frequencies (harmonic, cm-1): 15, 22, 33, 55, 69, 89, 128, 157, 198, 217, 275, 299, 334, 371, 410, 415, 418, 493, 529, 555, 616, 640, 666, 695, 744, 780, 839, 852, 864, 873, 903, 960, 963, 986, 996, 998, 1036, 1115, 1132, 1134, 1147, 1184, 1198, 1208, 1224, 1255, 1287, 1324, 1337, 1345, 1348, 1386, 1440, 1450, 1481, 1485, 1498, 1516, 1523, 1534, 1586, 1649, 1656, 1799, 3023, 3074, 3088, 3093, 3152, 3157, 3172, 3194, 3195, 3235, 3236
Zero-point energy: 130.6 kcal/mol
Entropy at 298.15 K (vibrations below 60 cm^-1 counted as 60): 519.7 J/(mol K)
Rotational constants (GHz): 0.990, 0.275, 0.253

## COOCC(=O)OCC(N)=O, C5H9NO5

20
COOCC(=O)OCC(N)=O C5H9NO5
H 1.86 -2.30 -1.36
C -1.20 -0.92 1.37
C 1.79 -1.40 -0.75
C 0.26 -1.19 1.03
H -2.43 1.87 1.63
N 1.31 0.80 -1.67
O 0.44 -1.28 -0.29
H -3.09 1.92 -0.03
C -2.19 1.98 0.58
O 3.28 -0.22 -2.16
H 2.48 -1.49 0.09
O 1.10 -1.33 1.87
H -1.21 -0.35 2.30
H -1.71 -1.87 1.52
H 1.55 1.59 -2.24
H -1.69 2.94 0.41
C 2.20 -0.22 -1.60
O -1.25 1.00 0.17
H 0.41 0.74 -1.23
O -1.92 -0.28 0.35

Frequencies (harmonic, cm-1): 21, 38, 61, 67, 79, 129, 198, 238, 287, 319, 363, 385, 442, 491, 520, 549, 566, 609, 693, 720, 813, 868, 893, 1026, 1044, 1049, 1072, 1106, 1107, 1186, 1218, 1256, 1286, 1319, 1373, 1387, 1413, 1455, 1461, 1479, 1483, 1518, 1633, 1773, 1812, 3037, 3061, 3102, 3120, 3123, 3146, 3164, 3574, 3721
Zero-point energy: 97.0 kcal/mol
Entropy at 298.15 K (vibrations below 60 cm^-1 counted as 60): 462.7 J/(mol K)
Rotational constants (GHz): 1.624, 0.725, 0.552